Calculated vibrations (gas phase, harmonic):

N#Cc1ccc(COC(=O)CCCO)cc1, C12H13NO3

Frequencies (harmonic, cm-1): 17, 29, 40, 64, 101, 102, 143, 173, 190, 226, 247, 309, 328, 370, 406, 418, 435, 508, 514, 520, 548, 570, 649, 656, 705, 751, 762, 795, 833, 856, 862, 868, 883, 965, 978, 992, 1013, 1024, 1042, 1056, 1093, 1109, 1131, 1174, 1199, 1202, 1219, 1242, 1272, 1287, 1314, 1322, 1350, 1353, 1384, 1409, 1419, 1430, 1445, 1483, 1495, 1501, 1518, 1549, 1615, 1662, 1770, 2282, 3012, 3047, 3086, 3092, 3096, 3107, 3148, 3153, 3185, 3200, 3211, 3215, 3786
Zero-point energy: 146.5 kcal/mol
Entropy at 298.15 K (vibrations below 60 cm^-1 counted as 60): 517.1 J/(mol K)
Rotational constants (GHz): 0.830, 0.333, 0.284

C=C(C)[C@H]1C=C[C@@H](Br)C=C1, C9H11Br

Frequencies (harmonic, cm-1): 37, 40, 143, 158, 168, 224, 262, 335, 387, 424, 490, 553, 564, 576, 658, 732, 764, 785, 861, 899, 917, 925, 974, 998, 1002, 1020, 1023, 1041, 1072, 1122, 1171, 1185, 1220, 1258, 1306, 1352, 1378, 1416, 1418, 1441, 1452, 1484, 1498, 1676, 1698, 1722, 3019, 3036, 3098, 3109, 3132, 3140, 3165, 3166, 3190, 3192, 3229
Zero-point energy: 109.1 kcal/mol
Entropy at 298.15 K (vibrations below 60 cm^-1 counted as 60): 422.0 J/(mol K)
Rotational constants (GHz): 1.930, 0.540, 0.502

NC(=O)Nc1ccc(Cl)cc1, C7H7ClN2O

Frequencies (harmonic, cm-1): 32, 58, 137, 151, 270, 306, 330, 356, 380, 416, 465, 495, 512, 555, 623, 647, 712, 736, 774, 820, 852, 866, 950, 986, 1018, 1032, 1110, 1124, 1134, 1198, 1265, 1315, 1320, 1350, 1434, 1533, 1568, 1636, 1642, 1654, 1791, 3171, 3210, 3215, 3257, 3583, 3639, 3699
Zero-point energy: 84.8 kcal/mol
Entropy at 298.15 K (vibrations below 60 cm^-1 counted as 60): 415.4 J/(mol K)
Rotational constants (GHz): 3.630, 0.406, 0.366

COc1cnccc1C(C)=O, C8H9NO2

Frequencies (harmonic, cm-1): 34, 91, 120, 182, 207, 227, 282, 293, 344, 389, 430, 521, 547, 595, 607, 622, 722, 764, 830, 856, 918, 987, 992, 1049, 1060, 1096, 1099, 1182, 1190, 1227, 1255, 1272, 1293, 1339, 1400, 1450, 1466, 1481, 1485, 1509, 1516, 1527, 1606, 1635, 1744, 3033, 3059, 3107, 3137, 3163, 3167, 3188, 3204, 3215
Zero-point energy: 99.7 kcal/mol
Entropy at 298.15 K (vibrations below 60 cm^-1 counted as 60): 413.8 J/(mol K)
Rotational constants (GHz): 1.407, 1.147, 0.646